Vibrations, calculated (isolated molecules, harmonic)

COC(=O)[C@@H](N)[C@@]12CC[C@H](NN)[C@@]1(C(=O)OC)CC2, C12H21N3O4:

Vibrational wavenumbers, cm⁻¹: 15, 63, 68, 75, 96, 105, 131, 149, 160, 167, 179, 216, 222, 237, 252, 268, 274, 292, 326, 334, 350, 362, 363, 392, 419, 436, 461, 525, 566, 587, 619, 703, 723, 753, 779, 784, 808, 820, 852, 876, 889, 904, 912, 928, 945, 975, 988, 993, 1025, 1035, 1040, 1068, 1106, 1112, 1144, 1150, 1162, 1183, 1184, 1186, 1205, 1208, 1211, 1219, 1228, 1234, 1242, 1251, 1261, 1274, 1290, 1296, 1307, 1322, 1327, 1358, 1409, 1437, 1475, 1477, 1489, 1495, 1496, 1497, 1500, 1506, 1507, 1511, 1518, 1668, 1684, 1781, 1784, 2986, 3057, 3063, 3067, 3079, 3104, 3105, 3110, 3118, 3142, 3147, 3150, 3174, 3182, 3182, 3203, 3412, 3482, 3526, 3547, 3563
Zero-point energy: 9.336 eV
Entropy at 298.15 K (vibrations below 60 cm^-1 counted as 60): 588.9 J/(mol K)
Rotational constants (GHz): 0.760, 0.243, 0.237

C[C@@H](CF)NN[C@@H]1[C@@H]2CN(C=O)[C@@H]2OCN1C#N, C10H16FN5O2:

Vibrational wavenumbers, cm⁻¹: 31, 34, 43, 57, 79, 98, 137, 140, 168, 178, 197, 215, 233, 248, 261, 281, 327, 337, 403, 459, 465, 482, 506, 534, 554, 582, 604, 668, 727, 743, 796, 832, 841, 876, 884, 918, 954, 969, 972, 1018, 1033, 1048, 1061, 1076, 1107, 1116, 1134, 1155, 1170, 1175, 1184, 1189, 1200, 1209, 1236, 1251, 1265, 1283, 1310, 1313, 1336, 1356, 1362, 1373, 1394, 1402, 1407, 1413, 1423, 1428, 1448, 1493, 1508, 1510, 1514, 1529, 1532, 1542, 1762, 2266, 2974, 2988, 3044, 3060, 3065, 3065, 3077, 3111, 3120, 3121, 3128, 3129, 3132, 3140, 3462, 3521
Zero-point energy: 7.594 eV
Entropy at 298.15 K (vibrations below 60 cm^-1 counted as 60): 562.1 J/(mol K)
Rotational constants (GHz): 0.899, 0.224, 0.219

C[C@@H](CF)NN[C@@H]1[C@H]2CN(C=O)[C@@H]2OCN1C#N, C10H16FN5O2:

Vibrational wavenumbers, cm⁻¹: 28, 32, 42, 54, 61, 116, 122, 142, 157, 189, 200, 210, 234, 252, 268, 304, 318, 370, 380, 406, 449, 494, 504, 519, 550, 570, 598, 632, 654, 756, 783, 809, 862, 913, 922, 940, 952, 964, 973, 989, 1032, 1040, 1060, 1064, 1099, 1112, 1118, 1152, 1162, 1179, 1186, 1191, 1203, 1215, 1225, 1255, 1278, 1279, 1300, 1329, 1331, 1340, 1355, 1394, 1402, 1409, 1410, 1415, 1422, 1436, 1460, 1489, 1495, 1514, 1518, 1522, 1526, 1546, 1774, 2278, 2983, 2993, 3046, 3053, 3059, 3061, 3066, 3072, 3107, 3120, 3126, 3142, 3146, 3162, 3436, 3492
Zero-point energy: 7.582 eV
Entropy at 298.15 K (vibrations below 60 cm^-1 counted as 60): 565.9 J/(mol K)
Rotational constants (GHz): 0.710, 0.221, 0.198

C[C@@H](CF)NN[C@H]1[C@@H]2CN(C=O)[C@H]2OCN1C#N, C10H16FN5O2:

Vibrational wavenumbers, cm⁻¹: 29, 38, 49, 54, 81, 103, 117, 136, 157, 204, 222, 223, 237, 244, 294, 315, 323, 340, 386, 403, 427, 446, 492, 545, 555, 607, 633, 669, 696, 755, 782, 797, 836, 882, 916, 923, 955, 961, 976, 999, 1028, 1035, 1052, 1079, 1095, 1119, 1132, 1146, 1164, 1170, 1185, 1198, 1207, 1217, 1235, 1265, 1288, 1295, 1302, 1322, 1331, 1361, 1371, 1380, 1391, 1407, 1409, 1415, 1428, 1448, 1466, 1493, 1502, 1505, 1513, 1520, 1522, 1561, 1767, 2260, 2929, 2950, 2994, 3045, 3048, 3052, 3059, 3069, 3103, 3107, 3131, 3148, 3164, 3173, 3441, 3452
Zero-point energy: 7.579 eV
Entropy at 298.15 K (vibrations below 60 cm^-1 counted as 60): 563.6 J/(mol K)
Rotational constants (GHz): 0.731, 0.207, 0.177

O=C(O)N(C(=O)[C@@H]1CSC[C@@H](Cl)C1)[C@]1(F)C[C@H]2CCC[C@H]2C1, C15H21ClFNO3S:

Vibrational wavenumbers, cm⁻¹: 21, 32, 41, 52, 78, 104, 108, 125, 142, 152, 173, 191, 201, 217, 240, 267, 305, 321, 360, 371, 376, 399, 411, 440, 453, 455, 492, 507, 562, 597, 604, 661, 670, 718, 745, 756, 776, 779, 780, 794, 838, 849, 852, 860, 861, 865, 869, 889, 915, 924, 956, 965, 977, 990, 1012, 1017, 1033, 1049, 1072, 1082, 1096, 1107, 1144, 1150, 1165, 1170, 1184, 1195, 1207, 1218, 1231, 1248, 1254, 1274, 1276, 1280, 1299, 1306, 1308, 1322, 1326, 1334, 1340, 1344, 1351, 1364, 1374, 1379, 1388, 1393, 1412, 1457, 1465, 1471, 1486, 1490, 1491, 1495, 1499, 1518, 1698, 1860, 3036, 3037, 3041, 3046, 3050, 3055, 3070, 3071, 3084, 3089, 3094, 3097, 3097, 3099, 3110, 3122, 3123, 3144, 3157, 3176, 3356
Zero-point energy: 9.663 eV
Entropy at 298.15 K (vibrations below 60 cm^-1 counted as 60): 612.0 J/(mol K)
Rotational constants (GHz): 0.328, 0.189, 0.149

C=CCCC(=O)O[C@@H](C)CSC, C9H16O2S:

Vibrational wavenumbers, cm⁻¹: 36, 57, 74, 94, 102, 106, 128, 175, 198, 206, 228, 236, 258, 309, 342, 404, 440, 468, 488, 592, 634, 722, 743, 781, 814, 859, 888, 895, 932, 943, 972, 979, 993, 1005, 1020, 1056, 1080, 1128, 1139, 1163, 1209, 1240, 1246, 1281, 1310, 1324, 1354, 1358, 1368, 1388, 1399, 1418, 1449, 1460, 1475, 1482, 1486, 1496, 1501, 1506, 1695, 1785, 3031, 3038, 3042, 3046, 3060, 3087, 3094, 3107, 3128, 3133, 3133, 3135, 3137, 3147, 3148, 3235
Zero-point energy: 6.485 eV
Entropy at 298.15 K (vibrations below 60 cm^-1 counted as 60): 504.8 J/(mol K)
Rotational constants (GHz): 0.895, 0.644, 0.577